## Conformers, calculated (isolated molecules, atoms numbered as in the SMILES, hydrogens last, machine-learned potential, ±0.1 kcal/mol)

### CO/C(O)=C\C(=O)Cc1ccc(C(F)(F)F)cc1

conformer: shape, energy above the lowest (kcal/mol)
1: C1-O2-C3-O4 -25°; O2-C3-O4-H22 177°; C3-C5-C6-O7 -179°; C5-C6-C8-C9 -73°; C6-C8-C9-C10 -43°, 0.00
2: C1-O2-C3-O4 -26°; O2-C3-O4-H22 177°; C3-C5-C6-O7 180°; C5-C6-C8-C9 -70°; C6-C8-C9-C10 -40°, 0.00
3: C1-O2-C3-O4 -25°; O2-C3-O4-H22 177°; C3-C5-C6-O7 179°; C5-C6-C8-C9 -71°; C6-C8-C9-C10 -43°, 0.03
4: C1-O2-C3-O4 16°; O2-C3-O4-H22 -178°; C3-C5-C6-O7 179°; C5-C6-C8-C9 78°; C6-C8-C9-C10 48°, 0.09
5: C1-O2-C3-O4 -3°; O2-C3-O4-H22 180°; C3-C5-C6-O7 178°; C5-C6-C8-C9 -177°; C6-C8-C9-C10 -68°, 1.42

### O=C1C[C@H](C(F)F)N1

1: C3-C4-C5-F6 -167°, 0.00
2: C3-C4-C5-F6 -46°, 0.76
3: C3-C4-C5-F6 76°, 1.28

### N#CCCOC(=O)CC1CCC1

1: C2-C3-C4-O5 -58°; C3-C4-O5-C6 -78°; C4-O5-C6-O7 0°; O5-C6-C8-C9 -177°; C6-C8-C9-C10 70°, 0.00
2: C2-C3-C4-O5 -59°; C3-C4-O5-C6 -77°; C4-O5-C6-O7 0°; O5-C6-C8-C9 172°; C6-C8-C9-C10 -174°, 0.04
3: C2-C3-C4-O5 -176°; C3-C4-O5-C6 -81°; C4-O5-C6-O7 1°; O5-C6-C8-C9 -175°; C6-C8-C9-C10 69°, 0.20
4: C2-C3-C4-O5 173°; C3-C4-O5-C6 79°; C4-O5-C6-O7 -2°; O5-C6-C8-C9 -177°; C6-C8-C9-C10 174°, 0.25
5: C2-C3-C4-O5 -64°; C3-C4-O5-C6 179°; C4-O5-C6-O7 1°; O5-C6-C8-C9 177°; C6-C8-C9-C10 -176°, 0.59

### C=CN1C[C@H]1C

1: C1-C2-N3-C4 -40°, 0.00
2: C1-C2-N3-C4 41°, 1.24
3: C1-C2-N3-C4 -146°, 2.12
4: C1-C2-N3-C4 -134°, 2.69

### Cc1ccc(Sc2ccc[nH]2)cc1C(=O)O

1: C4-C5-S6-C7 -12°; C5-S6-C7-C8 98°; C12-C13-C14-O15 -178°; C13-C14-O16-H27 180°, 0.00
2: C4-C5-S6-C7 -173°; C5-S6-C7-C8 -96°; C12-C13-C14-O15 174°; C13-C14-O16-H27 179°, 0.01
3: C4-C5-S6-C7 -11°; C5-S6-C7-C8 97°; C12-C13-C14-O15 4°; C13-C14-O16-H27 180°, 1.14
4: C4-C5-S6-C7 174°; C5-S6-C7-C8 98°; C12-C13-C14-O15 12°; C13-C14-O16-H27 179°, 1.23
5: C4-C5-S6-C7 -173°; C5-S6-C7-C8 -96°; C12-C13-C14-O15 2°; C13-C14-O16-H27 180°, 1.29

### O=Cc1ccnc(C2CC2)n1

1: O1-C2-C3-C4 1°; N6-C7-C8-C9 -35°, 0.00
2: O1-C2-C3-C4 0°; N6-C7-C8-C9 145°, 0.10
3: O1-C2-C3-C4 -180°; N6-C7-C8-C9 -146°, 3.80
4: O1-C2-C3-C4 0°; N6-C7-C8-C9 -57°, 5.04